Bond dissociation enthalpy by substituent (calculated, gas phase, 298.15 K, machine-learned potential, ±0.6 kcal/mol)

substituent: molecule; product; bond dissociation enthalpy (kcal/mol)
trifluoromethoxy: COCc1ccc(OC(F)(F)F)cc1; COCc1c[c]c(OC(F)(F)F)cc1 + [H]; 113.7
H: COCc1ccccc1; COCc1c[c]ccc1 + [H]; 112.5
silyl: COCc1ccc([SiH3])cc1; COCc1c[c]c([SiH3])cc1 + [H]; 111.1
nitro: COCc1ccc([N+](=O)[O-])cc1; COCc1c[c]c([N+](=O)[O-])cc1 + [H]; 115.5
methylsulfinyl: COCc1ccc(S(C)=O)cc1; COCc1c[c]c(S(C)=O)cc1 + [H]; 112.5
methyl: COCc1ccc(C)cc1; COCc1c[c]c(C)cc1 + [H]; 112.4
2-oxopropyl: COCc1ccc(CC(C)=O)cc1; COCc1c[c]c(CC(C)=O)cc1 + [H]; 112.5
4-methylphenyl: COCc1ccc(-c2ccc(C)cc2)cc1; COCc1c[c]c(-c2ccc(C)cc2)cc1 + [H]; 112.3

aminomethyl: NCc1ccc2ccc(C(N)=O)cc2n1; NCc1c[c]c2ccc(C(N)=O)cc2n1 + [H]; 112.4
methyl: Cc1ccc2ccc(C(N)=O)cc2n1; Cc1c[c]c2ccc(C(N)=O)cc2n1 + [H]; 112.5
vinyl: C=Cc1ccc2ccc(C(N)=O)cc2n1; C=Cc1c[c]c2ccc(C(N)=O)cc2n1 + [H]; 112.6
ethynyl: C#Cc1ccc2ccc(C(N)=O)cc2n1; C#Cc1c[c]c2ccc(C(N)=O)cc2n1 + [H]; 112.9
methoxy: COc1ccc2ccc(C(N)=O)cc2n1; COc1c[c]c2ccc(C(N)=O)cc2n1 + [H]; 113.0
bromo: NC(=O)c1ccc2ccc(Br)nc2c1; NC(=O)c1ccc2[c]cc(Br)nc2c1 + [H]; 113.0
cyano: N#Cc1ccc2ccc(C(N)=O)cc2n1; N#Cc1c[c]c2ccc(C(N)=O)cc2n1 + [H]; 113.4
isopropyl: CC(C)c1ccc2ccc(C(N)=O)cc2n1; CC(C)c1c[c]c2ccc(C(N)=O)cc2n1 + [H]; 112.4
methylsulfonyl: CS(=O)(=O)c1ccc2ccc(C(N)=O)cc2n1; CS(=O)(=O)c1c[c]c2ccc(C(N)=O)cc2n1 + [H]; 113.0
trifluoromethyl: NC(=O)c1ccc2ccc(C(F)(F)F)nc2c1; NC(=O)c1ccc2[c]cc(C(F)(F)F)nc2c1 + [H]; 113.3
methylthio: CSc1ccc2ccc(C(N)=O)cc2n1; CSc1c[c]c2ccc(C(N)=O)cc2n1 + [H]; 112.7
cyclopropyl: NC(=O)c1ccc2ccc(C3CC3)nc2c1; NC(=O)c1ccc2[c]cc(C3CC3)nc2c1 + [H]; 112.5

benzyl: N#CC(CCc1ccccc1)c1ccc(N)cc1; N#C[C](CCc1ccccc1)c1ccc(N)cc1 + [H]; 79.4
propargyl: C#CCCC(C#N)c1ccc(N)cc1; C#CCC[C](C#N)c1ccc(N)cc1 + [H]; 80.8
phenyl: N#CC(Cc1ccccc1)c1ccc(N)cc1; N#C[C](Cc1ccccc1)c1ccc(N)cc1 + [H]; 80.6
H: CC(C#N)c1ccc(N)cc1; C[C](C#N)c1ccc(N)cc1 + [H]; 79.2
phenoxy: N#CC(COc1ccccc1)c1ccc(N)cc1; N#C[C](COc1ccccc1)c1ccc(N)cc1 + [H]; 80.7
mercapto: N#CC(CS)c1ccc(N)cc1; N#C[C](CS)c1ccc(N)cc1 + [H]; 80.1
hydroxy: N#CC(CO)c1ccc(N)cc1; N#C[C](CO)c1ccc(N)cc1 + [H]; 81.4